## Calculated effects of one substituent (isolated molecules, 298.15 K, from a machine-learned potential, ±2 kJ/mol)

### Bond dissociation enthalpy

| substituent | molecule | product | bond dissociation enthalpy (kJ/mol) |
| --- | --- | --- | --- |
| ethynyl | C#CCCCOC(C)=O | C#C[CH]CCOC(C)=O + [H] | 375.7 |
| cyano | CC(=O)OCCCC#N | CC(=O)OCC[CH]C#N + [H] | 389.3 |
| acetamido | CC(=O)NCCCOC(C)=O | CC(=O)N[CH]CCOC(C)=O + [H] | 393.8 |
| methoxycarbonyl | COC(=O)CCCOC(C)=O | COC(=O)[CH]CCOC(C)=O + [H] | 394.4 |
| cyclopropyl | CC(=O)OCCCC1CC1 | CC(=O)OCC[CH]C1CC1 + [H] | 407.1 |
| acetoxy | CC(=O)OCCCOC(C)=O | CC(=O)O[CH]CCOC(C)=O + [H] | 411.7 |
| fluoromethyl | CC(=O)OCCCCF | CC(=O)OCC[CH]CF + [H] | 418.8 |
| H | CCCOC(C)=O | [CH2]CCOC(C)=O + [H] | 425.9 |

| substituent | molecule | product | bond dissociation enthalpy (kJ/mol) |
| --- | --- | --- | --- |
| H | CC(=O)CC(=O)OO | C[C]=O + [CH2]C(=O)OO | 323.4 |
| isopropyl | CC(C)CC(=O)CC(=O)OO | CC(C)C[C]=O + [CH2]C(=O)OO | 325.1 |
| hydroxymethyl | O=C(CCO)CC(=O)OO | O=[C]CCO + [CH2]C(=O)OO | 327.9 |
| carbamoyl | NC(=O)CC(=O)CC(=O)OO | NC(=O)C[C]=O + [CH2]C(=O)OO | 328.9 |
| cyano | N#CCC(=O)CC(=O)OO | N#CC[C]=O + [CH2]C(=O)OO | 332.9 |
| acetyl | CC(=O)CC(=O)CC(=O)OO | CC(=O)C[C]=O + [CH2]C(=O)OO | 333.4 |
| methoxycarbonyl | COC(=O)CC(=O)CC(=O)OO | COC(=O)C[C]=O + [CH2]C(=O)OO | 333.6 |
| methylsulfonyl | CS(=O)(=O)CC(=O)CC(=O)OO | CS(=O)(=O)C[C]=O + [CH2]C(=O)OO | 338.6 |

### Deprotonation enthalpy

| substituent | molecule | product | deprotonation enthalpy (kJ/mol) |
| --- | --- | --- | --- |
| carbamoyl | NC(=O)CNC(=O)NCF | NC(=O)C[N-]C(=O)NCF | 1428.6 |
| acetamido | CC(=O)NCNC(=O)NCF | CC(=O)NC[N-]C(=O)NCF | 1445.0 |
| formyl | O=CCNC(=O)NCF | O=CC[N-]C(=O)NCF | 1447.8 |
| acetoxy | CC(=O)OCNC(=O)NCF | CC(=O)OC[N-]C(=O)NCF | 1455.6 |
| amino | NCNC(=O)NCF | NC[N-]C(=O)NCF | 1467.3 |
| tert-butyl | CC(C)(C)CNC(=O)NCF | CC(C)(C)C[N-]C(=O)NCF | 1470.6 |
| methoxy | COCNC(=O)NCF | COC[N-]C(=O)NCF | 1472.6 |
| methyl | CCNC(=O)NCF | CC[N-]C(=O)NCF | 1480.8 |